# Geometry, calculated (isolated molecules, Å, at the energy minimum)

## NC[C@@H]1CCCC[C@H]1F, C7H14FN

Rotational constants (GHz): 2.146, 1.384, 0.972

23
C7H14FN
H -0.400 -2.471 -0.233
C 0.929 -0.813 -0.225
H 1.379 0.848 -2.306
H 1.635 -0.307 0.436
H -0.646 -0.323 -1.551
H 2.252 2.612 -1.185
C -0.928 0.765 0.275
H -0.009 1.914 -2.114
H -2.349 -0.850 0.308
C -0.700 -1.355 1.590
H 0.930 -2.622 0.912
N 1.557 2.100 -0.661
H -2.301 0.082 1.796
H -0.085 -0.865 2.350
F 1.688 -1.380 -1.256
H -1.628 1.480 -0.164
H -1.234 -2.164 2.090
C -1.678 -0.342 1.007
H -0.318 1.313 0.998
C 0.202 -1.924 0.498
C -0.022 0.206 -0.823
C 0.724 1.308 -1.569
H 1.001 2.789 -0.173

## O=[N+]([O-])c1ccc2nc(Br)[nH]c2c1, C7H4BrN3O2

Rotational constants (GHz): 2.471, 0.227, 0.208

17
C7H4BrN3O2
O -2.731 2.556 0.806
C 0.810 -0.258 -1.025
H -0.725 -0.492 2.056
Br 3.385 -3.227 -0.821
C -0.849 1.431 -0.778
C 0.127 0.835 -1.557
N 1.822 -1.020 -1.591
C -0.472 -0.151 1.065
O -2.405 1.134 2.406
C 0.502 -0.728 0.265
H 0.358 1.200 -2.546
H -1.411 2.279 -1.133
C -1.124 0.931 0.500
N -2.166 1.590 1.297
N 1.355 -1.794 0.464
H 1.429 -2.390 1.268
C 2.097 -1.898 -0.677

## C[C@@]1(Br)CCC[C@](N)(Br)O1, C6H11Br2NO

Rotational constants (GHz): 0.961, 0.573, 0.462

21
C6H11Br2NO
C 1.221 1.381 1.756
H -1.294 0.859 -1.623
N -0.374 -2.538 0.568
H 1.639 0.781 -0.774
H -0.888 -3.225 0.035
H 0.667 2.252 -0.877
C -0.271 -1.014 -1.323
O -0.108 -0.380 1.040
H 1.465 2.431 1.620
C -0.684 -1.238 0.118
H 0.846 1.228 2.764
H 0.745 -1.408 -1.407
C 0.182 0.960 0.744
C 0.623 1.181 -0.692
H -0.621 -2.637 1.544
H -0.921 -1.600 -1.969
H 2.116 0.775 1.610
Br -2.734 -0.986 0.160
H 0.082 0.603 -2.694
Br -1.410 2.117 1.078
C -0.281 0.461 -1.677